Conformers (computed, isolated molecules, atoms numbered as in the SMILES, hydrogens last, ±0.4 kJ/mol)

**CC(=O)COC(=O)/C=C\C1CCC1**

conformer: shape | ΔE (kJ/mol)
1: C1-C2-C4-O5 1°; C2-C4-O5-C6 -81°; C4-O5-C6-O7 2°; O5-C6-C8-C9 -174°; C8-C9-C10-C11 135° | 0.00
2: C1-C2-C4-O5 170°; C2-C4-O5-C6 -71°; C4-O5-C6-O7 -5°; O5-C6-C8-C9 -169°; C8-C9-C10-C11 -114° | 0.28
3: C1-C2-C4-O5 2°; C2-C4-O5-C6 -82°; C4-O5-C6-O7 1°; O5-C6-C8-C9 176°; C8-C9-C10-C11 -166° | 0.87
4: C1-C2-C4-O5 -167°; C2-C4-O5-C6 73°; C4-O5-C6-O7 7°; O5-C6-C8-C9 34°; C8-C9-C10-C11 -108° | 4.05
5: C1-C2-C4-O5 171°; C2-C4-O5-C6 -71°; C4-O5-C6-O7 -6°; O5-C6-C8-C9 178°; C8-C9-C10-C11 -179° | 5.73

**O=CN(Cc1ccccc1)CC1CC1**

1: O1-C2-N3-C4 1°; C2-N3-C4-C5 107°; N3-C4-C5-C6 -51°; C2-N3-C11-C12 122°; N3-C11-C12-C13 162° | 0.00
2: O1-C2-N3-C4 -177°; C2-N3-C4-C5 -121°; N3-C4-C5-C6 -138°; C2-N3-C11-C12 -108°; N3-C11-C12-C13 -88° | 1.40
3: O1-C2-N3-C4 -177°; C2-N3-C4-C5 108°; N3-C4-C5-C6 -51°; C2-N3-C11-C12 -98°; N3-C11-C12-C13 75° | 2.69
4: O1-C2-N3-C4 -177°; C2-N3-C4-C5 -119°; N3-C4-C5-C6 -135°; C2-N3-C11-C12 -102°; N3-C11-C12-C13 144° | 2.71
5: O1-C2-N3-C4 175°; C2-N3-C4-C5 125°; N3-C4-C5-C6 128°; C2-N3-C11-C12 106°; N3-C11-C12-C13 -76° | 2.92

**CC(=O)[C@H](O)[C@H](Cl)c1c(/C=C\Nc2nnoc2NN)noc1O**

1: C1-C2-C4-O5 1°; C2-C4-O5-H28 172°; C2-C4-C6-Cl7 -176°; C4-C6-C8-C9 -146°; C8-C9-C10-C11 -179°; hydrogen bond N12-H···N20 1.98 Å; hydrogen bond O23-H···O5 1.73 Å | 0.00
2: C1-C2-C4-O5 -23°; C2-C4-O5-H28 178°; C2-C4-C6-Cl7 -175°; C4-C6-C8-C9 82°; C8-C9-C10-C11 -179°; hydrogen bond N12-H···N20 1.99 Å; hydrogen bond O23-H···O3 1.86 Å | 8.17
3: C1-C2-C4-O5 -162°; C2-C4-O5-H28 -15°; C2-C4-C6-Cl7 -65°; C4-C6-C8-C9 -147°; C8-C9-C10-C11 177°; hydrogen bond O5-H···O3 1.95 Å; hydrogen bond N12-H···N20 2.01 Å | 23.04
4: C1-C2-C4-O5 -72°; C2-C4-O5-H28 179°; C2-C4-C6-Cl7 -70°; C4-C6-C8-C9 -92°; C8-C9-C10-C11 -179°; hydrogen bond N12-H···N20 1.90 Å | 28.67